# Calculated deprotonation enthalpies (isolated molecules, 298.15 K, from a machine-learned potential, ±0.03 eV)

## CC(=O)Nc1c[nH]c2cc(F)ccc12

ion formed,atom,deprotonation enthalpy (eV)
CC(=O)Nc1c[n-]c2cc(F)ccc12,N,14.644
CC(=O)[N-]c1c[nH]c2cc(F)ccc12,N,15.033
[CH2-]C(=O)Nc1c[nH]c2cc(F)ccc12,C,16.066

## CC(=O)Nc1nc(C(=O)C(=O)OCF)nnc1C(F)(F)F

ion formed,atom,deprotonation enthalpy (eV)
CC(=O)[N-]c1nc(C(=O)C(=O)OCF)nnc1C(F)(F)F,N,13.638
[CH2-]C(=O)Nc1nc(C(=O)C(=O)OCF)nnc1C(F)(F)F,C,14.742

## O=S(=O)(CCO)NCCc1ccccc1

ion formed,atom,deprotonation enthalpy (eV)
O=S(=O)(CCO)[N-]CCc1ccccc1,N,14.680
O=S(=O)([CH-]CO)NCCc1ccccc1,C,15.748